Calculated bond dissociation enthalpies of Oc1nc(Br)c[nH]1 (isolated molecules, 298.15 K, ±0.4 kcal/mol):

bond,radicals formed,bond dissociation enthalpy (kcal/mol)
O-H,[O]c1nc(Br)c[nH]1 + hydrogen atom ([H]),77.3
N-H,OC1=NC(Br)=C[N]1 + hydrogen atom ([H]),85.2
C-Br,Oc1n[c]c[nH]1 + bromine atom ([Br]),85.5
C-O,hydroxyl radical ([OH]) + Brc1c[nH][c]n1,119.9
C-H,Oc1nc(Br)[c][nH]1 + hydrogen atom ([H]),122.4